Proton affinities (computed, isolated molecules, 298.15 K, from a machine-learned potential, ±2 kJ/mol):

**CN(C)c1cccnc1P(=O)(O)O**

ion formed,atom,proton affinity (kJ/mol)
C[NH+](C)c1cccnc1P(=O)(O)O,N,962
CN(C)c1ccc[nH+]c1P(=O)(O)O,N,942

**CSc1ccc(SC)o1**

ion formed,atom,proton affinity (kJ/mol)
CSc1ccc([SH+]C)o1,S,825

**COc1ccc(C2C=CCC2)cc1**

ion formed,atom,proton affinity (kJ/mol)
C[OH+]c1ccc(C2C=CCC2)cc1,O,798

**C=CC(SC=CCC#N)c1ccc(C#N)cc1**

ion formed,atom,proton affinity (kJ/mol)
C=CC(SC=CCC#N)c1ccc(C#[NH+])cc1,N,847
C=CC([SH+]C=CCC#N)c1ccc(C#N)cc1,S,818
C=CC(SC=CCC#[NH+])c1ccc(C#N)cc1,N,809

**CC#CCP(=O)(OC)OC**

ion formed,atom,proton affinity (kJ/mol)
CC#CCP(=[OH+])(OC)OC,O,902
CC#CCP(=O)(OC)[OH+]C,O,794

**CC(C)(C)CC(C(=O)NCN)C1CC1**

ion formed,atom,proton affinity (kJ/mol)
CC(C)(C)CC(C(=[OH+])NCN)C1CC1,O,944
CC(C)(C)CC(C(=O)NC[NH3+])C1CC1,N,941

**O=Cc1cc2cccc(Cl)c2[nH]1**

ion formed,atom,proton affinity (kJ/mol)
[OH+]=Cc1cc2cccc(Cl)c2[nH]1,O,862

**CC(=O)NC1CCCC1=O**

ion formed,atom,proton affinity (kJ/mol)
CC(=[OH+])NC1CCCC1=O,O,915